**Enthalpies of isomers of C19H26N2O2S (computed, gas phase, 298.15 K, ±0.015 eV)**

isomer: ΔH relative to the lowest isomer listed (eV)
CNc1ccccc1C(=O)O[C@H]1[C@H]2C[C@H]2C[C@@H]1N[C@@H]1CCCCS1: 0.000
CNc1ccccc1C(=O)O[C@H]1[C@H]2C[C@H]2C[C@@H]1N[C@H]1CCCCS1: 0.040